Calculated positions (Å) and forces (meV/Å, ±9), distorted molecules. Atoms in the order of the SMILES, hydrogens last

## CC#CC1=C[C@@H]1CC(=O)O

Energy above the relaxed shape: 664 meV

atom  x (Å)   y (Å)   z (Å)   Fx (meV/Å)  Fy (meV/Å)  Fz (meV/Å)
C1    -2.163  -3.745  0.221   1426        -863        2097
C2    -1.167  -2.691  0.296   1424        1841        -195
C3    -0.337  -1.782  0.348   -1278       -1184       130
C4    0.560   -0.693  0.415   -2836       -2363       -1656
C5    1.512   -0.082  0.955   1994        2070        1123
C6    1.022   0.497   -0.361  1593        -545        34
C7    0.239   1.762   -0.404  -2637       -2031       -1645
C8    1.010   2.954   -0.456  5830        3405        1289
O9    2.265   3.081   -0.293  -3641       -1062       -753
O10   0.292   4.073   -0.574  -322        1048        -464
H11   -2.542  -3.914  -0.728  -818        51          -1804
H12   -1.684  -4.696  0.526   -189        392         -104
H13   -2.941  -3.574  0.948   -411        153         24
H14   2.170   0.070   1.781   233         -51         114
H15   1.706   0.320   -1.213  -601        205         355
H16   -0.404  1.756   -1.379  706         78          1753
H17   -0.435  1.796   0.469   49          172         -476
H18   0.902   4.855   -0.615  -521        -1317       176

## CP(C)[C@@H]1C[C@H]1/C=C\CCO

Energy above the relaxed shape: 292 meV

atom  x (Å)   y (Å)   z (Å)   Fx (meV/Å)  Fy (meV/Å)  Fz (meV/Å)
C1    2.583   -0.339  0.059   -29         4           -11
P2    1.868   0.589   -1.353  7           -8          10
C3    2.692   -0.293  -2.738  33          31          -16
C4    0.233   -0.196  -1.448  9           -10         -11
C5    -0.856  0.513   -2.203  -29         -3          -21
C6    -0.916  0.466   -0.703  25          -2          20
C7    -1.917  -0.402  -0.059  92          157         47
C8    -2.449  -0.242  1.160   -579        -1139       2
C9    -2.120  0.734   2.200   2231        3876        -2296
C10   -1.061  0.281   3.153   68          -819        725
O11   0.138   -0.123  2.515   -129        82          -82
H12   2.466   -1.418  -0.066  0           2           5
H13   2.101   -0.026  0.985   6           -5          -4
H14   3.645   -0.110  0.133   19          4           7
H15   2.599   -1.376  -2.643  -2          -19         0
H16   2.252   0.021   -3.683  -4          -2          0
H17   3.751   -0.031  -2.757  -29         -10         9
H18   0.205   -1.281  -1.476  2           -4          0
H19   -0.612  1.461   -2.661  -4          2           3
H20   -1.568  -0.092  -2.747  15          3           12
H21   -0.657  1.379   -0.187  -7          10          20
H22   -2.244  -1.252  -0.651  -40         41          23
H23   -3.169  -0.980  1.495   -84         -218        -232
H24   -1.650  1.690   1.655   -917        -1777       1031
H25   -2.965  1.151   2.694   -818        -93         592
H26   -1.498  -0.551  3.714   255         -148        263
H27   -0.779  1.057   3.862   -109        42          -92
H28   -0.114  -0.712  1.796   17          3           0

## CC[C@@H]1C=CCC[C@H]1OC(C)=O

Energy above the relaxed shape: 1247 meV

atom  x (Å)   y (Å)   z (Å)   Fx (meV/Å)  Fy (meV/Å)  Fz (meV/Å)
C1    -3.192  -0.608  0.468   -1353       307         -681
C2    -1.756  -0.919  0.577   1021        5267        494
C3    -0.926  0.050   -0.340  1185        -1040       -1988
C4    -1.083  -0.319  -1.876  -4591       123         3612
C5    -0.134  -0.374  -2.733  1190        -1044       -3401
C6    1.270   -0.162  -2.397  2244        2067        -2199
C7    1.501   0.612   -1.136  -2981       946         1376
C8    0.596   -0.085  -0.034  -672        3148        -800
O9    0.747   0.655   1.219   251         -932        -179
C10   1.817   0.265   1.912   1682        -1175       -405
C11   1.947   0.988   3.212   -571        1545        -992
O12   2.623   -0.568  1.493   -1113       1094        711
H13   -3.799  -1.166  1.119   -575        -821        1353
H14   -3.629  -0.897  -0.477  171         230         -652
H15   -3.455  0.439   0.655   391         -122        -124
H16   -1.450  -1.825  0.286   646         -3735       -694
H17   -1.405  -0.665  1.586   -74         -504        -62
H18   -1.228  1.103   -0.261  24          -277        374
H19   -2.166  -0.553  -2.151  1622        406         117
H20   -0.358  -0.660  -3.800  213         302         1226
H21   1.846   -1.065  -2.398  123         -833        192
H22   1.775   0.417   -3.265  -793        -722        1162
H23   2.543   0.686   -0.866  115         -70         252
H24   1.006   1.656   -1.182  1132        -1353       -285
H25   0.884   -1.087  0.047   375         -1491       580
H26   1.013   0.905   3.765   235         112         171
H27   2.143   2.056   2.962   -586        -511        143
H28   2.815   0.718   3.742   689         -917        699

## COCC(Cl)(OC)OC

Energy above the relaxed shape: 335 meV

atom  x (Å)   y (Å)   z (Å)   Fx (meV/Å)  Fy (meV/Å)  Fz (meV/Å)
C1    -1.984  0.775   -1.294  433         -538        2949
O2    -1.234  -0.424  -1.382  -365        328         -1729
C3    -0.911  -1.072  -0.229  -897        -397        1639
C4    0.210   -0.389  0.528   457         1323        1517
Cl5   0.739   -1.647  1.857   -41         20          -318
O6    1.319   -0.004  -0.174  -882        -89         34
C7    1.815   -0.981  -1.070  426         -732        1162
O8    -0.294  0.708   1.212   -9          -570        -212
C9    0.644   1.537   1.931   1912        -1502       -2515
H10   -2.840  0.633   -0.598  424         97          -362
H11   -1.352  1.567   -0.894  -120        127         -24
H12   -2.341  1.036   -2.227  -558        251         -1995
H13   -1.791  -1.155  0.495   1054        71          -797
H14   -0.576  -2.073  -0.486  -104        -54         -35
H15   1.136   -1.230  -1.847  -832        -68         -570
H16   2.676   -0.538  -1.505  839         156         -265
H17   2.063   -1.887  -0.485  106         365         -439
H18   1.298   2.016   1.154   -522        -147        915
H19   0.068   2.246   2.430   -787        955         992
H20   1.300   0.905   2.555   -534        401         51

## CN(C)/C=C/C=C/C=C\O

Energy above the relaxed shape: 553 meV

atom  x (Å)   y (Å)   z (Å)   Fx (meV/Å)  Fy (meV/Å)  Fz (meV/Å)
C1    1.050   1.059   -3.521  906         297         -150
N2    0.047   1.099   -2.445  1364        -1574       -1632
C3    -0.256  2.392   -1.983  1160        669         2200
C4    0.213   0.065   -1.557  -1790       1940        3724
C5    -0.141  0.142   -0.196  965         -122        -2711
C6    -0.032  -0.980  0.661   539         -1849       -678
C7    -0.363  -1.050  1.951   -235        1114        1320
C8    -0.241  -2.189  2.843   1093        -730        -4609
C9    -0.589  -2.284  4.069   -1006       196         5032
O10   -1.069  -1.258  4.887   55          381         -1590
H11   1.200   0.024   -3.910  -228        813         467
H12   2.067   1.484   -3.221  -1096       -650        48
H13   0.743   1.697   -4.348  -274        -122        -32
H14   0.560   2.798   -1.298  -661        -381        -599
H15   -1.155  2.391   -1.389  -444        -17         55
H16   -0.341  3.073   -2.782  -255        631         -1012
H17   0.550   -0.846  -1.925  600         -1378       -843
H18   -0.451  1.070   0.219   -299        617         238
H19   0.354   -1.910  0.203   -209        464         142
H20   -0.695  -0.098  2.385   -82         -253        3
H21   0.122   -3.116  2.368   -148        500         324
H22   -0.475  -3.172  4.696   -21         195         -540
H23   -1.183  -0.479  4.295   67          -744        844

## CC(=O)O/C=C\C(=O)OC[S@@](C)=O

Energy above the relaxed shape: 1011 meV

atom  x (Å)   y (Å)   z (Å)   Fx (meV/Å)  Fy (meV/Å)  Fz (meV/Å)
C1    2.273   1.260   1.470   17          7           -2
C2    2.055   1.645   0.045   3           -5          2
O3    2.656   2.456   -0.597  -4          7           -7
O4    1.022   0.898   -0.479  13          -5          20
C5    0.736   1.058   -1.799  -28         -6          -31
C6    -0.376  0.543   -2.332  13          7           -9
C7    -1.406  -0.204  -1.590  -12         -22         -16
O8    -2.037  -1.123  -2.045  -15         23          -18
O9    -1.572  0.277   -0.335  11          1           4
C10   -2.410  -0.461  0.527   -41         35          12
S11   -1.459  -1.342  1.802   -193        -163        -106
C12   -0.362  -2.210  0.679   -2099       -2056       -2418
O13   -0.627  -0.347  2.518   74          -23         -63
H14   2.841   2.037   1.969   -12         -3          -1
H15   2.846   0.334   1.488   4           -6          2
H16   1.322   1.066   1.962   -9          2           8
H17   1.481   1.583   -2.378  4           2           4
H18   -0.509  0.593   -3.401  6           0           16
H19   -3.033  0.246   1.071   18          -9          -13
H20   -3.014  -1.186  -0.017  12          2           10
H21   0.262   -2.850  1.297   -111        -186        -138
H22   0.251   -1.470  0.167   -110        -107        -215
H23   -1.118  -2.983  -0.235  2456        2503        2958

## Nc1ccc(CC(O)(O)[C@@H]2CO2)cc1

Energy above the relaxed shape: 377 meV

atom  x (Å)   y (Å)   z (Å)   Fx (meV/Å)  Fy (meV/Å)  Fz (meV/Å)
N1    3.673   -2.179  1.912   49          54          -250
C2    2.478   -1.749  1.332   -839        -361        2190
C3    2.345   -1.368  0.046   5636        -669        -3525
C4    1.263   -0.893  -0.576  -2377       734         -224
C5    0.097   -0.764  0.181   -396        145         -90
C6    -1.163  -0.200  -0.413  -31         4           19
C7    -1.141  1.328   -0.485  0           -3          28
O8    -0.833  1.900   0.761   12          -2          -14
O9    -0.202  1.690   -1.458  19          -11         -1
C10   -2.505  1.880   -0.838  -16         -7          5
C11   -2.946  1.942   -2.225  -26         -1          -19
O12   -2.483  3.119   -1.545  8           21          11
C13   0.150   -1.134  1.524   -36         -8          20
C14   1.319   -1.621  2.097   -64         -72         368
H15   3.552   -2.765  2.721   -43         28          -44
H16   4.324   -2.588  1.261   -1          14          -22
H17   3.327   -1.466  -0.621  -2013       193         1398
H18   1.252   -0.601  -1.617  183         -66         82
H19   -1.320  -0.579  -1.423  -1          1           6
H20   -2.020  -0.492  0.195   -17         4           -1
H21   0.001   1.513   1.050   -15         6           7
H22   -0.328  2.634   -1.610  -8          5           -2
H23   -3.238  1.828   -0.042  10          -2          -3
H24   -4.005  1.939   -2.446  9           -7          -1
H25   -2.282  1.584   -3.000  7           -5          -4
H26   -0.740  -1.048  2.134   8           7           -5
H27   1.334   -1.900  3.142   -58         -2          69

## SCc1cccs1

Energy above the relaxed shape: 5320 meV

atom  x (Å)   y (Å)   z (Å)   Fx (meV/Å)  Fy (meV/Å)  Fz (meV/Å)
S1    2.935   -0.024  -0.557  118         -5019       720
C2    1.198   -0.979  -0.933  4260        -1211       1549
C3    0.259   -0.554  0.061   -5850       4718        -9394
C4    -0.892  0.249   -0.745  887         -2242       13124
C5    -1.897  0.850   0.685   1236        -1419       -6862
C6    -1.342  0.239   1.726   -2610       2446        1133
S7    0.207   -0.280  1.611   2193        -1943       4463
H8    2.639   1.119   -0.890  -1456       3517        -1171
H9    1.402   -2.034  -0.736  947         -61         243
H10   1.100   -1.020  -1.999  -1096       1113        -367
H11   -1.012  0.583   -1.647  -297        1310        -5293
H12   -2.832  1.409   0.392   1146        -945        1117
H13   -1.842  0.383   2.664   522         -262        737